# Calculated geometry (gas phase, Å, at the energy minimum)

23
C6H10F3NO2S
C 1.5776 -0.7124 -0.6797
H -3.1324 0.2310 2.0159
C -1.2116 -0.4125 -2.6206
O -0.4631 -0.1790 3.0005
H -2.6913 0.6175 0.3316
N 1.4645 0.2326 0.3158
F -0.6705 0.7601 -2.9598
H 2.1397 -0.6618 2.1284
H 3.4009 -0.0751 1.0185
C 0.6852 -1.2046 -1.5473
H -0.3256 1.1104 -0.2781
H -2.1655 1.6891 1.6797
C 2.4100 0.1237 1.4210
F -2.5058 -0.2249 -2.4141
O -0.6858 -0.9112 -1.4896
H 0.3285 1.6585 1.2935
H 2.5788 -1.1057 -0.7916
C -2.3727 0.6654 1.3716
H 2.4329 1.0695 1.9569
C 0.1914 0.8056 0.6268
F -1.0629 -1.2296 -3.6621
H 0.9698 -1.9169 -2.3031
S -0.8920 -0.3297 1.5856

Structure: CN(/C=C\OC(F)(F)F)C[S@](C)=O